# Electron affinities of radicals (calculated, isolated molecules, 298.15 K, machine-learned potential, ±1.8 kJ/mol)

| radical | anion | electron affinity (kJ/mol) |
| --- | --- | --- |
| CCC(C)CC[O] | CCC(C)CC[O-] | 181 |